Tautomeric equilibria, computed (isolated molecules, 298.15 K, ±0.4 kcal/mol)

| tautomer A | tautomer B | ΔH (A to B) (kcal/mol) | ΔG (A to B) (kcal/mol) | B at equilibrium (%) |
| --- | --- | --- | --- | --- |
| N=c1ccc(CO)n[nH]1 | Nc1ccc(CO)nn1 | -8.3 | -8.1 | >99 |
| N=c1ccc(Cc2ccccc2)n[nH]1 | Nc1ccc(Cc2ccccc2)nn1 | -7.2 | -7.1 | >99 |
| N=c1ccc(Cl)n[nH]1 | Nc1ccc(Cl)nn1 | -8.3 | -8.2 | >99 |
| N=c1ccc(F)n[nH]1 | Nc1ccc(F)nn1 | -8.9 | -8.8 | >99 |